Bond strengths of CCc1c[nH]c2cc(C(=O)OC)ccc12, computed (isolated molecules, 298.15 K, machine-learned potential, ±0.6 kcal/mol)

bond: radicals formed | bond dissociation enthalpy (kcal/mol)
- C-H: CCc1[c][nH]c2cc(C(=O)OC)ccc12 + hydrogen atom, [H] | 119.0
- C-H: CCc1c[nH]c2[c]c(C(=O)OC)ccc12 + hydrogen atom, [H] | 114.5
- C-H: CCc1c[nH]c2cc(C(=O)OC)[c]cc12 + hydrogen atom, [H] | 113.9
- C-H: CCc1c[nH]c2cc(C(=O)OC)c[c]c12 + hydrogen atom, [H] | 113.0
- C-C: ethyl radical, [CH2]C + COC(=O)c1ccc2[c]c[nH]c2c1 | 109.6
- C-C: CCc1c[nH]c2c[c]ccc12 + CO[C]=O | 109.2
- C-H: [CH2]Cc1c[nH]c2cc(C(=O)OC)ccc12 + hydrogen atom, [H] | 101.7
- C-O: CCc1c[nH]c2cc([C]=O)ccc12 + methoxy radical, C[O] | 99.8
- C-H: [CH2]OC(=O)c1ccc2c(CC)c[nH]c2c1 + hydrogen atom, [H] | 99.0
- N-H: CCC1=C[N]c2cc(C(=O)OC)ccc21 + hydrogen atom, [H] | 91.1
- C-H: C[CH]c1c[nH]c2cc(C(=O)OC)ccc12 + hydrogen atom, [H] | 87.1
- C-O: CCc1c[nH]c2cc(C([O])=O)ccc12 + methyl radical, [CH3] | 86.7
- C-C: methyl radical, [CH3] + [CH2]c1c[nH]c2cc(C(=O)OC)ccc12 | 77.2